## Weakest bonds of unstable molecules, computed (isolated molecules, 298.15 K, machine-learned potential, ±0.02 eV)

molecule: weakest bond | bond dissociation enthalpy (eV)
O=[N+]([O-])OCc1ccc(F)cc1: N-O | 1.800
COCC(=O)OOC: O-O | 1.605
CC(O[N+](=O)[O-])c1ccc([N+](=O)[O-])cc1: N-O | 1.815
CS(=O)(=O)N(C(=O)O)[N+](=O)[O-]: N-N | 1.630
COOCB(O)O: O-O | 1.554
CP(C)CC(=O)OO[N+](=O)[O-]: N-O | 1.252